Geometry, computed (isolated molecules, Å, at the energy minimum)

27
C7H18OSi
C 2.100 0.823 0.134
H -2.904 0.179 -1.837
C -2.412 -0.752 -2.124
O -0.844 -0.471 -0.336
H -0.320 1.753 2.433
Si 0.037 -0.839 0.996
H -3.189 -1.428 -2.489
C -1.384 -0.489 -3.213
H 1.010 2.713 1.782
H -0.260 2.117 0.706
C -1.799 -1.369 -0.885
C 0.347 1.868 1.577
H 1.532 1.052 -0.768
H -2.574 -1.581 -0.143
H -1.848 -0.048 -4.093
H 1.386 0.140 3.458
H -1.308 -2.314 -1.142
C 1.175 0.604 1.334
C 2.012 0.292 2.577
H 2.714 -0.057 -0.067
H 2.685 1.127 2.789
H -0.615 0.192 -2.855
H -0.896 -1.416 -3.518
H 0.816 -2.081 0.761
H 2.774 1.661 0.332
H 2.626 -0.600 2.439
H -0.863 -1.078 2.152

Structure: CCCO[SiH2]C(C)(C)C

28
C10H16OSi
H -0.858 -0.139 -3.042
H 0.044 2.266 0.343
C -0.334 -0.890 -2.450
H 1.000 -0.020 0.476
C -1.703 0.001 -0.534
H 2.206 -1.513 -1.684
H -2.450 -1.357 2.482
C -2.227 -0.106 0.749
H 2.627 0.672 0.489
O 1.603 0.933 -1.275
C 0.990 2.015 2.266
H -0.258 -3.045 -0.788
H 0.608 2.937 2.701
H -1.195 -3.245 1.481
C 1.601 0.833 0.148
H 2.019 0.014 -3.561
H -1.843 0.914 -1.098
H -0.359 -1.827 -3.012
Si 1.458 -0.368 -2.253
H 1.981 1.835 2.685
C -2.042 -1.272 1.485
C -1.338 -2.331 0.922
H -2.779 0.720 1.175
C -0.985 -1.051 -1.106
C -0.814 -2.220 -0.361
H 1.662 2.944 0.430
H 0.340 1.199 2.583
C 1.044 2.104 0.748

Structure: CCCO[SiH2]Cc1ccccc1

25
C9H13ClOSi
H 3.316 0.519 -1.746
H -2.631 -3.377 1.197
C 2.681 1.158 -1.128
C 1.550 1.741 -1.961
C -1.620 0.153 0.001
H -1.345 1.139 -0.354
C -0.970 -0.393 1.116
H 3.008 -0.123 0.576
O 1.440 1.165 0.922
H -0.861 -2.128 2.385
H 0.924 0.948 -2.372
C -2.342 -2.389 0.871
H -3.108 -0.123 -1.536
H 1.532 -0.477 -0.340
H 1.002 -0.377 2.951
C 2.175 0.330 0.033
Si 0.366 0.558 1.995
H 0.921 2.388 -1.351
C -2.611 -0.546 -0.675
H -0.169 1.732 2.704
C -1.349 -1.673 1.532
C -2.962 -1.815 -0.229
H 1.936 2.329 -2.792
Cl -4.196 -2.693 -1.066
H 3.313 1.955 -0.734

Structure: CCCO[SiH2]c1ccc(Cl)cc1

27
C9H15NOSi
C 0.809 -1.377 2.669
H -0.527 -3.129 4.019
H -1.518 0.733 0.435
H 0.947 -0.165 -1.596
H -1.965 0.573 -3.849
H 0.280 1.667 -3.928
H -2.415 -1.196 1.648
H 1.463 -1.979 3.288
C 0.143 0.740 -3.371
C 0.501 0.509 1.159
O 0.757 1.884 -1.358
H -2.033 -2.825 3.376
H -1.628 1.391 -2.323
H -1.469 -0.363 -2.438
C -0.852 0.152 1.063
C -1.316 0.575 -2.974
Si 1.179 1.956 0.224
H 2.110 0.826 -2.493
N -1.043 -2.844 3.204
H 2.368 -0.052 2.069
H 2.651 1.939 0.401
C -1.368 -0.937 1.746
C 1.314 -0.286 1.974
H 0.631 3.242 0.688
C -0.541 -1.715 2.563
C 1.067 0.759 -2.172
H 0.453 -0.079 -4.024

Structure: CCCO[SiH2]c1ccc(N)cc1

18
C4H10O3Si
C -2.510 2.488 -1.233
Si 0.230 0.687 1.194
H -0.459 0.921 2.467
H 2.352 -0.802 -0.090
O 0.710 -0.861 1.165
C 1.895 -2.822 0.494
C -0.973 1.004 -0.258
O -1.135 0.249 -1.189
H -2.922 3.464 -1.005
H 1.358 1.623 1.007
H 2.503 -2.795 1.395
H 0.864 -1.443 -0.806
H 1.018 -3.437 0.685
H -3.296 1.740 -1.290
O -1.616 2.184 -0.151
C 1.475 -1.428 0.098
H 2.475 -3.280 -0.306
H -1.967 2.507 -2.174

Structure: CCO[SiH2]C(=O)OC

14
C3H8O2Si
H -0.896 2.694 0.433
H 2.722 -0.251 -1.041
Si 1.285 -0.560 -0.990
H -0.624 1.814 1.942
C -1.169 1.806 1.000
C -0.840 0.557 0.219
O 0.339 -2.554 0.657
C 1.056 -2.328 -0.301
H 1.575 -3.182 -0.790
H -1.113 -0.338 0.778
H -1.379 0.548 -0.733
H -2.236 1.842 1.214
H 0.713 -0.581 -2.356
O 0.568 0.534 -0.034

Structure: CCO[SiH2]C=O